**Deprotonation enthalpies, computed (isolated molecules, 298.15 K, ±2 kJ/mol)**

C=CC(OC)OC(=O)CC(C)=O

| ion formed | atom | deprotonation enthalpy (kJ/mol) |
| --- | --- | --- |
| C=CC(OC)OC(=O)[CH-]C(C)=O | C | 1411.8 |
| C=CC(OC)OC(=O)CC([CH2-])=O | C | 1490.7 |

C=CC(OC)OC(=O)CC1CO1

| ion formed | atom | deprotonation enthalpy (kJ/mol) |
| --- | --- | --- |
| C=CC(OC)OC(=O)[CH-]C1CO1 | C | 1482.0 |

C=CC(OC)OC(C)=O

| ion formed | atom | deprotonation enthalpy (kJ/mol) |
| --- | --- | --- |
| C=CC(OC)OC([CH2-])=O | C | 1525.9 |

C=CC(S)OC(=O)CP(C)C

| ion formed | atom | deprotonation enthalpy (kJ/mol) |
| --- | --- | --- |
| C=CC([S-])OC(=O)CP(C)C | S | 1410.1 |
| C=CC(S)OC(=O)[CH-]P(C)C | C | 1466.1 |

C=CCC(=O)OC(C=C)OC

| ion formed | atom | deprotonation enthalpy (kJ/mol) |
| --- | --- | --- |
| C=C[CH-]C(=O)OC(C=C)OC | C | 1461.6 |